## Calculated acidities (isolated molecules, 298.15 K, ±2 kJ/mol)

### CS(=O)(=O)c1cc(O)on1

{"ion_formed": "CS(=O)(=O)c1cc([O-])on1", "atom": "O", "deprotonation_enthalpy_kj_per_mol": 1319}
{"ion_formed": "[CH2-]S(=O)(=O)c1cc(O)on1", "atom": "C", "deprotonation_enthalpy_kj_per_mol": 1497}

### CS(=O)(=O)c1cc(S)on1

{"ion_formed": "CS(=O)(=O)c1cc([S-])on1", "atom": "S", "deprotonation_enthalpy_kj_per_mol": 1319}
{"ion_formed": "[CH2-]S(=O)(=O)c1cc(S)on1", "atom": "C", "deprotonation_enthalpy_kj_per_mol": 1487}